## Conformers, computed (isolated molecules, atoms numbered as in the SMILES, hydrogens last, from a machine-learned potential, ±0.4 kJ/mol)

### CS[C@@](S)(CS(C)(=O)=O)[C@](C)(CCN)[C@]1(Br)CNCO1

conformer: shape | ΔE (kJ/mol)
1: C1-S2-C3-S4 -15°; S2-C3-S4-H24 69°; S2-C3-C5-S6 -57°; C3-C5-S6-C7 93°; S2-C3-C10-C11 165° | 0.0
2: C1-S2-C3-S4 35°; S2-C3-S4-H24 111°; S2-C3-C5-S6 -81°; C3-C5-S6-C7 49°; S2-C3-C10-C11 -64° | 3.6
3: C1-S2-C3-S4 -173°; S2-C3-S4-H24 22°; S2-C3-C5-S6 -44°; C3-C5-S6-C7 -38°; S2-C3-C10-C11 -86° | 6.3
4: C1-S2-C3-S4 34°; S2-C3-S4-H24 58°; S2-C3-C5-S6 -81°; C3-C5-S6-C7 -91°; S2-C3-C10-C11 -62° | 13.2
5: C1-S2-C3-S4 35°; S2-C3-S4-H24 -77°; S2-C3-C5-S6 65°; C3-C5-S6-C7 -158°; S2-C3-C10-C11 57° | 13.7

### N#Cc1cncc(S)c1

1: C6-C7-S8-H12 0° | 0.0
2: C6-C7-S8-H12 -180° | 1.2

### C=C[C@H]1CC[C@@H](SC)CC1

1: C1-C2-C3-C4 119°; C5-C6-S7-C8 -166°; C2 on C3 equatorial; S7 on C6 axial | 0.0
2: C1-C2-C3-C4 -3°; C5-C6-S7-C8 -71°; C2 on C3 equatorial; S7 on C6 axial | 2.0
3: C1-C2-C3-C4 119°; C5-C6-S7-C8 -67°; C2 on C3 axial; S7 on C6 equatorial | 4.1
4: C1-C2-C3-C4 9°; C5-C6-S7-C8 67°; C2 on C3 axial; S7 on C6 equatorial | 5.8
5: C1-C2-C3-C4 119°; C5-C6-S7-C8 64°; C2 on C3 axial; S7 on C6 equatorial | 6.3

### FC(F)[C@@H]1S[C@@]2(OC(F)(F)F)CNCC[C@H]2[C@H]1NCc1conn1

1: F1-C2-C4-S5 -64°; S5-C6-O7-C8 81°; C6-O7-C8-F9 -162°; C16-C17-N18-C19 -158°; C17-N18-C19-C20 56°; S5 on C6 axial; O7 on C6 equatorial; C17 on C16 equatorial | 0.0
2: F1-C2-C4-S5 59°; S5-C6-O7-C8 158°; C6-O7-C8-F9 166°; C16-C17-N18-C19 -69°; C17-N18-C19-C20 171°; S5 on C6 axial; O7 on C6 equatorial; C17 on C16 equatorial | 5.3
3: F1-C2-C4-S5 -170°; S5-C6-O7-C8 79°; C6-O7-C8-F9 -162°; C16-C17-N18-C19 -68°; C17-N18-C19-C20 173°; S5 on C6 axial; O7 on C6 equatorial; C17 on C16 equatorial | 6.8
4: F1-C2-C4-S5 58°; S5-C6-O7-C8 159°; C6-O7-C8-F9 166°; C16-C17-N18-C19 -76°; C17-N18-C19-C20 -74°; S5 on C6 axial; O7 on C6 equatorial; C17 on C16 equatorial | 8.6
5: F1-C2-C4-S5 59°; S5-C6-O7-C8 -158°; C6-O7-C8-F9 80°; C16-C17-N18-C19 -75°; C17-N18-C19-C20 84°; S5 on C6 axial; O7 on C6 equatorial; C17 on C16 equatorial | 8.9

### FC(F)[C@@H]1S[C@]2(OC(F)(F)F)CNCC[C@@H]2[C@H]1NCc1conn1

1: F1-C2-C4-S5 -168°; S5-C6-O7-C8 -74°; C6-O7-C8-F9 161°; C16-C17-N18-C19 -138°; C17-N18-C19-C20 58°; S5 on C6 equatorial; O7 on C6 axial; C17 on C16 axial | 0.0
2: F1-C2-C4-S5 -178°; S5-C6-O7-C8 -80°; C6-O7-C8-F9 -81°; C16-C17-N18-C19 -67°; C17-N18-C19-C20 -170°; S5 on C6 axial; O7 on C6 equatorial; C17 on C16 equatorial; hydrogen bond N18-H···O7 2.30 Å | 11.7
3: F1-C2-C4-S5 -169°; S5-C6-O7-C8 80°; C6-O7-C8-F9 78°; C16-C17-N18-C19 71°; C17-N18-C19-C20 -166°; S5 on C6 equatorial; O7 on C6 axial; C17 on C16 axial | 12.4
4: F1-C2-C4-S5 -177°; S5-C6-O7-C8 -77°; C6-O7-C8-F9 160°; C16-C17-N18-C19 -159°; C17-N18-C19-C20 -172°; S5 on C6 axial; O7 on C6 equatorial; C17 on C16 equatorial | 18.3
5: F1-C2-C4-S5 69°; S5-C6-O7-C8 -162°; C6-O7-C8-F9 76°; C16-C17-N18-C19 -69°; C17-N18-C19-C20 178°; S5 on C6 axial; O7 on C6 equatorial; C17 on C16 equatorial | 22.0

### COC(=O)[C@@H]1C[C@H]1P(C)C

1: C1-O2-C3-O4 0°; O2-C3-C5-C6 -148°; C6-C7-P8-C9 -96° | 0.0
2: C1-O2-C3-O4 0°; O2-C3-C5-C6 -149°; C6-C7-P8-C9 136° | 6.8